Calculated bond lengths and angles (isolated molecules, atoms numbered as in the SMILES, hydrogens last):

O=C(O)CC(=O)c1ccc([N+](=O)[O-])cc1:

bond     length (Å)
O1=C2    1.202
C2-O3    1.344
C2-C4    1.508
C4-C5    1.522
C5=O6    1.210
C5-C7    1.496
C7:C8    1.397
C8:C9    1.384
C9:C10   1.388
C10-N11  1.472
N11=O12  1.221
N11-O13  1.221
C10:C14  1.384
C14:C15  1.390
C15:C7   1.396
O3-H16   0.966
C4-H17   1.087
C4-H18   1.088
C8-H19   1.080
C9-H20   1.078
C14-H21  1.078
C15-H22  1.080

angle       value (degrees)
O1-C2-O3    123.4
O1-C2-C4    125.5
O3-C2-C4    111.1
C2-C4-C5    112.9
C4-C5-O6    120.4
C4-C5-C7    118.6
O6-C5-C7    121.0
C5-C7-C8    117.8
C5-C7-C15   122.2
C8-C7-C15   120.0
C7-C8-C9    120.4
C8-C9-C10   118.3
C9-C10-N11  118.6
C9-C10-C14  122.7

C=CC[C@@H]1C=C(C=O)C1:

bond    length (Å)
C1=C2   1.332
C2-C3   1.496
C3-C4   1.523
C4-C5   1.515
C5=C6   1.347
C6-C7   1.459
C7=O8   1.213
C6-C9   1.512
C9-C4   1.566
C1-H10  1.082
C1-H11  1.080
C2-H12  1.085
C3-H13  1.093
C3-H14  1.092
C4-H15  1.092
C5-H16  1.081
C7-H17  1.104
C9-H18  1.089
C9-H19  1.088

angle     value (degrees)
C1-C2-C3  124.4
C2-C3-C4  112.0
C3-C4-C5  116.3
C3-C4-C9  116.0
C5-C4-C9  86.2
C4-C5-C6  93.6
C5-C6-C7  132.2
C5-C6-C9  94.7
C7-C6-C9  133.1
C6-C7-O8  123.6
C6-C9-C4  85.5

O=C(O)C[C@@H]1C(=O)NC(=O)[C@H]1Oc1ccccc1:

bond     length (Å)
O1=C2    1.205
C2-O3    1.341
C2-C4    1.504
C4-C5    1.515
C5-C6    1.519
C6=O7    1.203
C6-N8    1.382
N8-C9    1.382
C9=O10   1.203
C9-C11   1.534
C11-O12  1.407
O12-C13  1.375
C13:C14  1.389
C14:C15  1.393
C15:C16  1.388
C16:C17  1.393
C17:C18  1.387
C11-C5   1.527
C18:C13  1.392
O3-H19   0.966
C4-H20   1.091
C4-H21   1.090
C5-H22   1.093
N8-H23   1.008
C11-H24  1.092
C14-H25  1.079
C15-H26  1.081
C16-H27  1.080
C17-H28  1.081
C18-H29  1.081

angle       value (degrees)
O1-C2-O3    123.1
O1-C2-C4    125.0
O3-C2-C4    111.8
C2-C4-C5    112.1
C4-C5-C6    112.5
C4-C5-C11   117.0
C6-C5-C11   104.6
C5-C6-O7    127.1
C5-C6-N8    107.1
O7-C6-N8    125.7
C6-N8-C9    114.4
N8-C9-O10   125.7
N8-C9-C11   106.9
O10-C9-C11  127.5

ONc1ncnc(O[C@@]23CCCS[C@@H]2CC[C@H]3C(F)F)n1:

bond     length (Å)
O1-N2    1.395
N2-C3    1.347
C3:N4    1.348
N4:C5    1.316
C5:N6    1.342
N6:C7    1.331
C7-O8    1.324
O8-C9    1.446
C9-C10   1.528
C10-C11  1.523
C11-C12  1.520
C12-S13  1.805
S13-C14  1.802
C14-C15  1.528
C15-C16  1.544
C16-C17  1.547
C17-C18  1.511
C18-F19  1.362
C18-F20  1.364
C7:N21   1.332
N21:C3   1.332
C14-C9   1.535
C17-C9   1.542
O1-H22   0.974
N2-H23   1.006
C5-H24   1.082
C10-H25  1.088
C10-H26  1.094
C11-H27  1.092
C11-H28  1.092
C12-H29  1.089
C12-H30  1.092
C14-H31  1.089
C15-H32  1.090
C15-H33  1.087
C16-H34  1.087
C16-H35  1.088
C17-H36  1.088
C18-H37  1.087

angle      value (degrees)
O1-N2-C3   117.3
N2-C3-N4   117.0
N2-C3-N21  116.4
N4-C3-N21  126.6
C3-N4-C5   112.7
N4-C5-N6   127.2
C5-N6-C7   113.8
N6-C7-O8   120.7
N6-C7-N21  125.8
O8-C7-N21  113.4
C7-O8-C9   122.1
O8-C9-C10  111.1
O8-C9-C14  105.0
O8-C9-C17  115.3

ONc1ncnc(O[C@@]23CCCS[C@H]2CC[C@H]3C(F)F)n1:

bond     length (Å)
O1-N2    1.397
N2-C3    1.351
C3:N4    1.347
N4:C5    1.316
C5:N6    1.340
N6:C7    1.329
C7-O8    1.322
O8-C9    1.447
C9-C10   1.522
C10-C11  1.529
C11-C12  1.524
C12-S13  1.811
S13-C14  1.795
C14-C15  1.524
C15-C16  1.546
C16-C17  1.546
C17-C18  1.509
C18-F19  1.361
C18-F20  1.365
C7:N21   1.333
N21:C3   1.330
C14-C9   1.538
C17-C9   1.537
O1-H22   0.974
N2-H23   1.007
C5-H24   1.082
C10-H25  1.094
C10-H26  1.085
C11-H27  1.091
C11-H28  1.092
C12-H29  1.092
C12-H30  1.089
C14-H31  1.094
C15-H32  1.088
C15-H33  1.087
C16-H34  1.087
C16-H35  1.087
C17-H36  1.093
C18-H37  1.087

angle      value (degrees)
O1-N2-C3   116.9
N2-C3-N4   116.8
N2-C3-N21  116.5
N4-C3-N21  126.6
C3-N4-C5   112.6
N4-C5-N6   127.3
C5-N6-C7   113.8
N6-C7-O8   121.7
N6-C7-N21  125.6
O8-C7-N21  112.7
C7-O8-C9   124.7
O8-C9-C10  114.3
O8-C9-C14  103.2
O8-C9-C17  110.3